Computed bond lengths and angles (gas phase, atoms numbered as in the SMILES, hydrogens last):

NC(=O)CC(=C=O)CC(=O)O:

| bond | length (Å) |
| --- | --- |
| N1-C2 | 1.356 |
| C2=O3 | 1.215 |
| C2-C4 | 1.524 |
| C4-C5 | 1.511 |
| C5=C6 | 1.316 |
| C6=O7 | 1.163 |
| C5-C8 | 1.512 |
| C8-C9 | 1.507 |
| C9=O10 | 1.209 |
| C9-O11 | 1.339 |

| angle | value (degrees) |
| --- | --- |
| N1-C2-O3 | 123.5 |
| N1-C2-C4 | 114.4 |
| O3-C2-C4 | 122.1 |
| C2-C4-C5 | 111.2 |
| C4-C5-C6 | 119.7 |
| C4-C5-C8 | 121.3 |
| C6-C5-C8 | 118.9 |
| C5-C6-O7 | 179.8 |
| C5-C8-C9 | 109.3 |
| C8-C9-O10 | 124.4 |
| C8-C9-O11 | 112.9 |
| O10-C9-O11 | 122.6 |

NC(=O)CC(=C=O)OC(F)(F)F:

| bond | length (Å) |
| --- | --- |
| N1-C2 | 1.351 |
| C2=O3 | 1.219 |
| C2-C4 | 1.509 |
| C4-C5 | 1.488 |
| C5=C6 | 1.330 |
| C6=O7 | 1.158 |
| C5-O8 | 1.409 |
| O8-C9 | 1.352 |
| C9-F10 | 1.319 |
| C9-F11 | 1.329 |
| C9-F12 | 1.336 |

| angle | value (degrees) |
| --- | --- |
| N1-C2-O3 | 122.9 |
| N1-C2-C4 | 116.0 |
| O3-C2-C4 | 121.2 |
| C2-C4-C5 | 110.0 |
| C4-C5-C6 | 127.1 |
| C4-C5-O8 | 117.2 |
| C6-C5-O8 | 115.3 |
| C5-C6-O7 | 170.6 |
| C5-O8-C9 | 114.5 |
| O8-C9-F10 | 107.6 |
| O8-C9-F11 | 112.5 |
| O8-C9-F12 | 112.3 |
| F10-C9-F11 | 108.8 |
| F10-C9-F12 | 108.5 |

NC(=O)CC(=C=O)c1ccc(Cl)cc1:

| bond | length (Å) |
| --- | --- |
| N1-C2 | 1.356 |
| C2=O3 | 1.215 |
| C2-C4 | 1.526 |
| C4-C5 | 1.508 |
| C5=C6 | 1.323 |
| C6=O7 | 1.161 |
| C5-C8 | 1.472 |
| C8:C9 | 1.397 |
| C9:C10 | 1.391 |
| C10:C11 | 1.385 |
| C11-Cl12 | 1.730 |
| C11:C13 | 1.391 |
| C13:C14 | 1.385 |
| C14:C8 | 1.401 |

| angle | value (degrees) |
| --- | --- |
| N1-C2-O3 | 123.4 |
| N1-C2-C4 | 115.6 |
| O3-C2-C4 | 121.0 |
| C2-C4-C5 | 115.2 |
| C4-C5-C6 | 117.9 |
| C4-C5-C8 | 122.0 |
| C6-C5-C8 | 120.0 |
| C5-C6-O7 | 179.7 |
| C5-C8-C9 | 120.0 |
| C5-C8-C14 | 121.6 |
| C9-C8-C14 | 118.4 |
| C8-C9-C10 | 120.8 |
| C9-C10-C11 | 119.6 |
| C10-C11-Cl12 | 119.8 |

NC(=O)CC(=C=O)c1ccc([N+](=O)[O-])cc1:

| bond | length (Å) |
| --- | --- |
| N1-C2 | 1.356 |
| C2=O3 | 1.214 |
| C2-C4 | 1.526 |
| C4-C5 | 1.509 |
| C5=C6 | 1.325 |
| C6=O7 | 1.159 |
| C5-C8 | 1.468 |
| C8:C9 | 1.403 |
| C9:C10 | 1.382 |
| C10:C11 | 1.389 |
| C11-N12 | 1.464 |
| N12=O13 | 1.223 |
| N12-O14 | 1.222 |
| C11:C15 | 1.383 |
| C15:C16 | 1.389 |
| C16:C8 | 1.399 |

| angle | value (degrees) |
| --- | --- |
| N1-C2-O3 | 123.4 |
| N1-C2-C4 | 115.6 |
| O3-C2-C4 | 120.9 |
| C2-C4-C5 | 115.0 |
| C4-C5-C6 | 118.0 |
| C4-C5-C8 | 122.1 |
| C6-C5-C8 | 119.8 |
| C5-C6-O7 | 179.6 |
| C5-C8-C9 | 121.5 |
| C5-C8-C16 | 119.7 |
| C9-C8-C16 | 118.8 |
| C8-C9-C10 | 121.0 |
| C9-C10-C11 | 118.7 |
| C10-C11-N12 | 119.0 |